## Enthalpies of homolysis, calculated (isolated molecules, 298.15 K, ±0.6 kcal/mol)

### COC(=O)c1cnc(C2CC2)cn1

bond	radicals formed	enthalpy of homolysis (kcal/mol)
C-O	methyl radical ([CH3]) + [O]C(=O)c1cnc(C2CC2)cn1	88.1
C-H	[CH2]OC(=O)c1cnc(C2CC2)cn1 + hydrogen atom ([H])	99.2
C-H	COC(=O)c1cnc([C]2CC2)cn1 + hydrogen atom ([H])	100.3
C-O	methoxy radical (C[O]) + O=[C]c1cnc(C2CC2)cn1	100.4
C-C	CO[C]=O + [c]1cnc(C2CC2)cn1	100.8
C-H	COC(=O)c1cnc(C2CC2)[c]n1 + hydrogen atom ([H])	107.0
C-H	COC(=O)c1[c]nc(C2CC2)cn1 + hydrogen atom ([H])	108.7
C-H	COC(=O)c1cnc(C2[CH]C2)cn1 + hydrogen atom ([H])	109.2
C-C	COC(=O)c1cn[c]cn1 + [CH]1CC1	112.3

### COC(=O)c1cnc(C=O)cn1

bond	radicals formed	enthalpy of homolysis (kcal/mol)
C-O	methyl radical ([CH3]) + [O]C(=O)c1cnc(C=O)cn1	89.4
C-C	COC(=O)c1cn[c]cn1 + formyl radical ([CH]=O)	92.6
C-H	COC(=O)c1cnc([C]=O)cn1 + hydrogen atom ([H])	93.4
C-H	[CH2]OC(=O)c1cnc(C=O)cn1 + hydrogen atom ([H])	99.5
C-C	CO[C]=O + O=Cc1cn[c]cn1	99.6
C-O	methoxy radical (C[O]) + O=[C]c1cnc(C=O)cn1	101.5
C-H	COC(=O)c1cnc(C=O)[c]n1 + hydrogen atom ([H])	109.3
C-H	COC(=O)c1[c]nc(C=O)cn1 + hydrogen atom ([H])	109.9